# Calculated reaction energies (isolated molecules, 298.15 K, machine-learned potential, ±0.5 kcal/mol)

reaction	type	reaction enthalpy (kcal/mol)	Gibbs energy of reaction (kcal/mol)	log10 K
CSC=CC#N + C=CC=C (1,3-butadiene) -> CSC1CC=CCC1C#N	Diels-Alder reaction with 1,3-butadiene	-37.9	-22.8	16.7
CSC=CC#N + Cl (hydrogen chloride) -> CSC(Cl)CC#N	addition of hydrogen chloride to the C=C bond	-10.3	0.5	-0.4
CSC=CC#N + ClCl (chlorine) -> N#CC=CSCCl + Cl (hydrogen chloride)	chlorination of a saturated carbon	-25.8	-24.9	18.3
COC(=O)[SiH2]C + O (water) -> CO (methanol) + C[SiH2]C(=O)O	hydrolysis of the C(=O)-O bond	5.0	3.8	-2.8
COC(=O)[SiH2]C + ClCl (chlorine) -> C[SiH2]C(=O)OCCl + Cl (hydrogen chloride)	chlorination of a saturated carbon	-26.6	-26.3	19.2
COC(=O)[SiH2]C + ClCl (chlorine) -> COC(=O)[SiH2]CCl + Cl (hydrogen chloride)	chlorination of a saturated carbon	-23.4	-23.1	16.9
NCCC=CCBr + Br (hydrogen bromide) -> NCCCC(Br)CBr	addition of hydrogen bromide to the C=C bond	-16.6	-5.3	3.9
NCCC=CCBr + Cl (hydrogen chloride) -> NCCC=CCCl + Br (hydrogen bromide)	exchange of bromine for chlorine	2.7	2.6	-1.9
NCCC=CCBr + Cl (hydrogen chloride) -> NCCC(Cl)CCBr	addition of hydrogen chloride to the C=C bond	-15.2	-4.4	3.2
NCCC=CCBr + ClCl (chlorine) -> NCC(Cl)C=CCBr + Cl (hydrogen chloride)	chlorination of a saturated carbon	-30.5	-30.0	22.0
c1cnc2ccoc2c1 + ClCl (chlorine) -> Clc1ccnc2ccoc12 + Cl (hydrogen chloride)	chlorination of the aromatic ring	-27.6	-27.1	19.9
c1cnc2ccoc2c1 + O[N+](=O)[O-] (nitric acid) -> O=[N+]([O-])c1ccc2occc2n1 + O (water)	nitration of the aromatic ring with nitric acid	-28.8	-27.5	20.2
c1cnc2ccoc2c1 + ClCl (chlorine) -> Clc1coc2cccnc12 + Cl (hydrogen chloride)	chlorination of the aromatic ring	-25.0	-24.6	18.0
c1cnc2ccoc2c1 + O[N+](=O)[O-] (nitric acid) -> O=[N+]([O-])c1cnc2ccoc2c1 + O (water)	nitration of the aromatic ring with nitric acid	-28.4	-27.1	19.9